## Tautomeric equilibria, calculated (isolated molecules, 298.15 K, machine-learned potential, ±0.02 eV)

| tautomer A | tautomer B | ΔH (A to B) (eV) | ΔG (A to B) (eV) | B at equilibrium (%) |
| --- | --- | --- | --- | --- |
| C=C(O)c1nncnc1CC(O)F | CC(=O)c1nncnc1CC(O)F | -0.533 | -0.544 | >99 |
| CC(=O)C1=NN=CNC1=CC(O)F | CC(=O)c1nncnc1CC(O)F | -0.624 | -0.597 | >99 |
| CC(=O)C1=NNC=NC1=CC(O)F | CC(=O)c1nncnc1CC(O)F | -0.441 | -0.425 | >99 |
| C=C(O)C1N=NC=NC1=CC(O)F | CC(=O)c1nncnc1CC(O)F | -1.935 | -1.940 | >99 |
| C=C(O)c1nncnc1OC(=O)O | CC(=O)c1nncnc1OC(=O)O | -0.328 | -0.354 | >99 |
| CC(=O)c1nn[nH]n1 | CC(=O)c1nnn[nH]1 | -0.088 | -0.093 | 97 |
| C=C(O)c1nnn[nH]1 | CC(=O)c1nnn[nH]1 | -0.457 | -0.491 | >99 |
| CC(O)=C1N=NN=N1 | CC(=O)c1nnn[nH]1 | -0.903 | -0.922 | >99 |